**Reaction enthalpies from bond strengths (calculated, isolated molecules, 298.15 K, bond dissociation enthalpies in kJ/mol, from a machine-learned potential, ±2 kJ/mol)**

O=C(O)CCOC(=O)OC[SiH3] + [H][H] (hydrogen) -> O (water) + O=CCCOC(=O)OC[SiH3]: ΔH 22 kJ/mol
  broken: O-C in O=C(O)CCOC(=O)OC[SiH3] 459, H-H in [H][H] (hydrogen) 435
  formed: O-H in O (water) 496, C-H in O=CCCOC(=O)OC[SiH3] 376